Computed reaction energies (isolated molecules, 298.15 K, ±0.6 kcal/mol)

reaction	heat of reaction (kcal/mol)
C=Cc1cnc(CO)nc1 + C = C=Cc1cnc(C)nc1 + CO	6.2